Bonds broken and formed, computed (isolated molecules, 298.15 K, bond dissociation enthalpies in kcal/mol, machine-learned potential, ±0.6 kcal/mol)

CSCC(=O)CO + ammonia (N) → CSCC(=O)CN + water (O): ΔH -2.3 kcal/mol
  broken: C-O in CSCC(=O)CO 89.5, N-H in ammonia (N) 107.2
  formed: C-N in CSCC(=O)CN 80.4, O-H in water (O) 118.6

CC(=O)Oc1cc(C(C)(C)C)on1 + chloromethane (CCl) → methane (C) + CC(=O)Oc1cc(C(C)(C)CCl)on1: ΔH -3.6 kcal/mol
  broken: H-C in CC(=O)Oc1cc(C(C)(C)C)on1 103.2, C-Cl in chloromethane (CCl) 83.6
  formed: H-C in methane (C) 104.7, C-Cl in CC(=O)Oc1cc(C(C)(C)CCl)on1 85.7

CC(=O)Cc1cc(C2CC2)no1 + methane (C) → CC(=O)Cc1cc(C)no1 + cyclopropane (C1CC1): ΔH 4.9 kcal/mol
  broken: C-C in CC(=O)Cc1cc(C2CC2)no1 119.0, C-H in methane (C) 104.7
  formed: C-C in CC(=O)Cc1cc(C)no1 110.1, C-H in cyclopropane (C1CC1) 108.7